Calculated geometry (gas phase, Å, at the energy minimum)

13
C4H6N2S
H -0.90 -1.05 2.30
N 0.47 0.71 -0.14
C -0.33 -0.85 -2.37
H -0.73 0.15 -2.54
C -0.38 -0.33 1.69
H -0.69 -1.53 -3.14
H 0.49 1.18 3.09
S -0.91 -1.51 -0.81
H 0.76 -0.81 -2.39
C 0.31 0.78 2.11
C -0.24 -0.32 0.28
N 0.80 1.37 1.00
H 1.35 2.20 0.93
SMILES: CSc1cc[nH]n1

13
C4H6N2S
S -0.79 0.74 -1.50
H -2.30 1.09 1.00
H 0.57 -0.92 2.98
C 0.71 0.05 -2.22
N -1.44 0.58 1.11
C -0.54 0.27 0.16
N -1.10 0.14 2.34
H 0.66 0.28 -3.28
H 1.59 0.51 -1.79
C 0.47 -0.42 0.80
C 0.06 -0.47 2.14
H 0.73 -1.03 -2.09
H 1.37 -0.83 0.36
SMILES: CSc1ccn[nH]1

31
C12H15ClN2Si
C 0.58 0.53 -0.94
N -0.55 0.60 -1.67
C 2.26 0.91 -3.43
H 1.32 3.58 -1.82
H -1.72 -3.33 3.82
H 1.01 -0.30 1.10
H -0.30 -2.24 2.11
H -2.42 -0.08 -1.28
N -1.50 0.04 -0.90
H 2.07 3.33 -0.24
C -3.25 -0.77 1.36
Cl -4.50 -3.08 4.37
C 0.31 -0.11 0.30
C -1.89 -1.06 1.28
H 3.60 -0.60 -0.84
H 3.52 0.66 0.38
C -1.03 -0.41 0.29
C -4.06 -1.39 2.30
Si 2.16 1.27 -1.61
H 4.54 0.88 -1.03
C -1.35 -1.99 2.17
H 3.08 3.56 -1.67
C -3.50 -2.31 3.18
C 3.58 0.47 -0.69
H 1.38 1.31 -3.94
H 2.29 -0.16 -3.62
C -2.14 -2.61 3.13
H -3.69 -0.03 0.70
H 3.15 1.36 -3.87
C 2.16 3.11 -1.31
H -5.11 -1.16 2.37
SMILES: C[Si](C)(C)c1cc(-c2ccc(Cl)cc2)[nH]n1